**Calculated electron affinities of radicals (gas phase, 298.15 K, from a machine-learned potential, ±1.8 kJ/mol)**

{"radical": "[NH]c1cocc1O", "anion": "[NH-]c1cocc1O", "electron_affinity_kj_per_mol": 144}
{"radical": "Nc1cocc1[O]", "anion": "Nc1cocc1[O-]", "electron_affinity_kj_per_mol": 174}
{"radical": "[NH]c1cocc1S", "anion": "[NH-]c1cocc1S", "electron_affinity_kj_per_mol": 153}
{"radical": "Nc1cocc1[S]", "anion": "Nc1cocc1[S-]", "electron_affinity_kj_per_mol": 216}
{"radical": "[NH]c1cocc1[N+](=O)[O-]", "anion": "[NH-]c1cocc1[N+](=O)[O-]", "electron_affinity_kj_per_mol": 195}